Vibrations, computed (gas phase, harmonic)

CO[C@]1(O[C@H]2CCCCO2)CNCC[C@H]1[Si](C)(C)C, C14H29NO3Si

Harmonic vibrations (cm^-1): 37, 50, 66, 82, 107, 122, 147, 157, 168, 175, 190, 198, 202, 207, 222, 226, 234, 240, 255, 266, 282, 313, 331, 349, 360, 383, 407, 452, 469, 488, 514, 543, 585, 627, 631, 672, 678, 691, 698, 700, 762, 776, 786, 820, 832, 857, 858, 861, 876, 878, 887, 913, 931, 959, 974, 984, 1017, 1043, 1060, 1068, 1080, 1090, 1092, 1118, 1136, 1156, 1166, 1178, 1184, 1187, 1204, 1224, 1226, 1240, 1260, 1283, 1283, 1287, 1294, 1302, 1312, 1317, 1334, 1340, 1354, 1370, 1381, 1383, 1391, 1414, 1424, 1432, 1458, 1460, 1464, 1469, 1471, 1474, 1480, 1483, 1488, 1492, 1494, 1501, 1503, 1507, 1510, 1512, 1524, 2927, 2971, 2977, 3003, 3008, 3019, 3024, 3024, 3028, 3036, 3039, 3052, 3055, 3083, 3084, 3091, 3099, 3100, 3102, 3104, 3108, 3108, 3109, 3114, 3117, 3128, 3132, 3145, 3539
Zero-point energy: 1116.9 kJ/mol
Entropy at 298.15 K (vibrations below 60 cm^-1 counted as 60): 620.9 J/(mol K)
Rotational constants (GHz): 0.493, 0.281, 0.208

CO/C(CCC(=O)O)=N\O, C5H9NO4

Harmonic vibrations (cm^-1): 38, 48, 65, 102, 163, 188, 218, 293, 324, 358, 385, 409, 433, 572, 615, 627, 692, 748, 820, 849, 945, 959, 994, 1055, 1068, 1153, 1182, 1224, 1226, 1246, 1299, 1347, 1354, 1401, 1427, 1478, 1487, 1493, 1503, 1511, 1726, 1814, 3066, 3068, 3087, 3136, 3155, 3160, 3173, 3770, 3849
Zero-point energy: 396.6 kJ/mol
Entropy at 298.15 K (vibrations below 60 cm^-1 counted as 60): 434.2 J/(mol K)
Rotational constants (GHz): 2.006, 0.888, 0.861

C=CC[C@H](CCl)N=O, C5H8ClNO

Harmonic vibrations (cm^-1): 54, 60, 80, 96, 198, 216, 315, 377, 407, 451, 572, 664, 773, 826, 897, 937, 947, 1018, 1022, 1036, 1087, 1133, 1217, 1253, 1287, 1304, 1327, 1352, 1380, 1460, 1481, 1492, 1596, 1694, 3038, 3071, 3091, 3094, 3144, 3154, 3163, 3240
Zero-point energy: 329.0 kJ/mol
Entropy at 298.15 K (vibrations below 60 cm^-1 counted as 60): 406.2 J/(mol K)
Rotational constants (GHz): 2.078, 1.092, 0.760

C=C[C@H](O/C=C/F)C1CC1, C8H11FO

Harmonic vibrations (cm^-1): 60, 85, 100, 126, 150, 193, 244, 302, 341, 365, 386, 448, 606, 646, 672, 768, 780, 836, 896, 905, 921, 946, 950, 988, 1013, 1026, 1054, 1078, 1122, 1136, 1156, 1201, 1211, 1223, 1234, 1305, 1319, 1328, 1334, 1367, 1434, 1451, 1476, 1520, 1696, 1723, 2987, 3144, 3151, 3153, 3164, 3177, 3218, 3232, 3245, 3252, 3253
Zero-point energy: 455.1 kJ/mol
Entropy at 298.15 K (vibrations below 60 cm^-1 counted as 60): 423.0 J/(mol K)
Rotational constants (GHz): 2.142, 0.759, 0.639

C=C[C@H](O/C=C\F)C1CC1, C8H11FO

Harmonic vibrations (cm^-1): 19, 75, 81, 83, 106, 211, 235, 307, 321, 405, 448, 526, 582, 677, 732, 764, 792, 827, 856, 859, 923, 949, 951, 993, 1020, 1049, 1062, 1078, 1088, 1138, 1166, 1168, 1178, 1209, 1235, 1294, 1307, 1326, 1360, 1418, 1419, 1465, 1466, 1517, 1692, 1754, 3002, 3141, 3152, 3155, 3165, 3172, 3188, 3236, 3242, 3254, 3254
Zero-point energy: 455.1 kJ/mol
Entropy at 298.15 K (vibrations below 60 cm^-1 counted as 60): 429.7 J/(mol K)
Rotational constants (GHz): 1.557, 0.949, 0.660

O=[N+]([O-])c1ccc(/C(CB(O)O)=N/O)cc1, C8H9BN2O5

Harmonic vibrations (cm^-1): 36, 45, 54, 64, 78, 142, 164, 206, 238, 267, 302, 342, 397, 411, 419, 455, 462, 492, 507, 533, 547, 619, 635, 650, 703, 710, 712, 767, 800, 825, 856, 868, 885, 894, 939, 994, 1004, 1033, 1039, 1059, 1108, 1126, 1134, 1158, 1204, 1222, 1310, 1326, 1346, 1372, 1386, 1405, 1433, 1458, 1476, 1539, 1583, 1645, 1649, 1678, 3062, 3136, 3199, 3217, 3237, 3237, 3774, 3836, 3845
Zero-point energy: 480.0 kJ/mol
Entropy at 298.15 K (vibrations below 60 cm^-1 counted as 60): 507.3 J/(mol K)
Rotational constants (GHz): 1.166, 0.248, 0.211